**Computed tautomers (gas phase, 298.15 K, ±1.8 kJ/mol)**

tautomer A: tautomer B; ΔH (A to B) (kJ/mol); ΔG (A to B) (kJ/mol); B at equilibrium (%)
- C=C(O)NCC=NCCO: CC(=O)NCC=NCCO; -108; -110; >99
- CC(O)=NCC=NCCO: CC(=O)NCC=NCCO; -53; -59; >99
- CC(O)=NCC=NCCl: CC(=O)NCC=NCCl; -56; -61; >99
- C=C(O)NCC=NCCl: CC(=O)NCC=NCCl; -111; -114; >99